Reaction enthalpies from bond strengths (computed, isolated molecules, 298.15 K, bond dissociation enthalpies in kcal/mol, ±0.5 kcal/mol)

CC(N=[N+]=[N-])C(N)=O + hydrogen, [H][H] → ammonia, N + CC(C=O)N=[N+]=[N-]; broken N-C in CC(N=[N+]=[N-])C(N)=O 100.8, H-H in hydrogen, [H][H] 104.1; formed N-H in ammonia, N 107.2, C-H in CC(C=O)N=[N+]=[N-] 89.1; ΔH 204.9 - 196.3 = 8.6 kcal/mol